Distorted molecules: calculated positions (Å) and forces (kJ/mol/Å, ±0.9); atoms in the order of the SMILES, hydrogens last

## CC(=O)C[C@@H](O)[C@H](O)CCF

Energy above the relaxed shape: 409.3 kJ/mol

| atom | x (Å) | y (Å) | z (Å) | Fx (kJ/mol/Å) | Fy (kJ/mol/Å) | Fz (kJ/mol/Å) |
| --- | --- | --- | --- | --- | --- | --- |
| C1 | -2.854 | 1.153 | -2.182 | 446.3 | -561.4 | -429.3 |
| C2 | -2.070 | -0.183 | -1.455 | 18.4 | 831.0 | -114.1 |
| O3 | -2.484 | -1.243 | -1.375 | -264.9 | -522.1 | -1.7 |
| C4 | -0.806 | 0.283 | -0.880 | 337.5 | -219.4 | 15.4 |
| C5 | -0.170 | -0.860 | 0.047 | 42.1 | -6.0 | -548.0 |
| O6 | -0.087 | -2.124 | -0.863 | 677.2 | 300.7 | 316.9 |
| C7 | 1.119 | -0.577 | 0.701 | 247.8 | -192.1 | -628.4 |
| O8 | 1.675 | -1.697 | 1.225 | 22.9 | -276.8 | 171.3 |
| C9 | 1.090 | 0.394 | 1.675 | 576.7 | 763.9 | -274.8 |
| C10 | 2.632 | 0.751 | 2.097 | -377.0 | 434.2 | -98.9 |
| F11 | 3.350 | 1.415 | 1.021 | -130.6 | -94.2 | 159.0 |
| H12 | -1.999 | 1.514 | -2.993 | -245.5 | -82.4 | 173.7 |
| H13 | -3.752 | 0.775 | -2.616 | -39.3 | -11.5 | -70.3 |
| H14 | -3.050 | 1.890 | -1.587 | -79.0 | 402.1 | 373.7 |
| H15 | -0.881 | 1.162 | -0.347 | -94.6 | 180.3 | 150.3 |
| H16 | -0.093 | 0.670 | -1.655 | -41.6 | -100.5 | 17.8 |
| H17 | -0.858 | -1.084 | 0.736 | -265.9 | -96.0 | 272.0 |
| H18 | -0.933 | -2.235 | -1.033 | -603.8 | -116.3 | -136.3 |
| H19 | 1.942 | -0.374 | -0.161 | -203.1 | 82.6 | 125.6 |
| H20 | 1.468 | -2.419 | 0.628 | 3.8 | -21.5 | -3.0 |
| H21 | 0.862 | 1.447 | 1.235 | -32.8 | -172.4 | 59.1 |
| H22 | 0.592 | 0.261 | 2.488 | -316.4 | -117.9 | 477.1 |
| H23 | 3.113 | -0.074 | 2.336 | 244.2 | -354.2 | 96.9 |
| H24 | 2.487 | 1.450 | 2.971 | 77.7 | -50.2 | -103.8 |

## COC[C@@H]1CC[C@H]1O

Energy above the relaxed shape: 301.3 kJ/mol

| atom | x (Å) | y (Å) | z (Å) | Fx (kJ/mol/Å) | Fy (kJ/mol/Å) | Fz (kJ/mol/Å) |
| --- | --- | --- | --- | --- | --- | --- |
| C1 | 3.058 | 0.690 | -0.456 | -102.4 | -477.7 | 163.5 |
| O2 | 1.729 | 0.426 | -0.787 | -246.7 | -98.9 | 195.5 |
| C3 | 0.760 | 0.608 | 0.473 | 31.6 | 602.8 | -629.0 |
| C4 | -0.654 | 0.428 | -0.090 | 195.5 | -427.1 | 384.8 |
| C5 | -1.711 | 0.384 | 1.031 | -320.4 | 186.5 | -151.4 |
| C6 | -2.477 | -0.824 | 0.256 | 807.2 | 21.2 | 375.9 |
| C7 | -0.948 | -1.134 | -0.276 | -561.9 | 549.4 | -648.9 |
| O8 | -0.902 | -1.549 | -1.726 | -5.4 | 12.6 | 232.0 |
| H9 | 3.646 | 0.334 | -1.260 | 74.8 | -27.9 | -68.5 |
| H10 | 3.189 | 1.649 | -0.281 | 83.3 | 457.1 | 74.5 |
| H11 | 3.293 | 0.115 | 0.501 | 25.2 | 59.7 | -111.6 |
| H12 | 0.917 | 1.814 | 0.508 | -27.0 | -264.3 | 108.4 |
| H13 | 0.954 | 0.085 | 1.337 | 90.3 | -133.4 | 160.9 |
| H14 | -0.949 | 0.950 | -0.931 | -23.3 | 115.2 | -144.8 |
| H15 | -1.431 | 0.108 | 2.043 | 39.0 | -1.8 | -18.1 |
| H16 | -2.350 | 1.369 | 1.062 | 110.4 | -174.2 | 31.0 |
| H17 | -2.835 | -1.537 | 0.876 | -159.6 | -208.4 | 145.5 |
| H18 | -2.983 | -0.505 | -0.487 | -364.7 | 193.7 | -468.2 |
| H19 | -0.435 | -1.700 | 0.294 | 346.4 | -389.1 | 378.0 |
| H20 | 0.032 | -1.499 | -1.948 | 7.6 | 4.5 | -9.4 |

## C#CCC1=C[C@@H]1c1ccccc1

Energy above the relaxed shape: 893.6 kJ/mol

| atom | x (Å) | y (Å) | z (Å) | Fx (kJ/mol/Å) | Fy (kJ/mol/Å) | Fz (kJ/mol/Å) |
| --- | --- | --- | --- | --- | --- | --- |
| C1 | 0.734 | -2.031 | 4.294 | -268.8 | -457.3 | 617.1 |
| C2 | 1.068 | -1.441 | 3.354 | 161.6 | 171.6 | -223.1 |
| C3 | 1.570 | -0.764 | 2.256 | -188.4 | 439.3 | -415.7 |
| C4 | 0.355 | 0.306 | 1.655 | 2758.7 | -1617.2 | -76.0 |
| C5 | -0.574 | 0.808 | 1.756 | -3085.5 | 1339.3 | 505.0 |
| C6 | 0.046 | 1.149 | 0.509 | 363.0 | 464.0 | -58.0 |
| C7 | -0.016 | 0.778 | -0.872 | -650.3 | -765.6 | 596.5 |
| C8 | -0.921 | -0.452 | -1.091 | 426.6 | 338.9 | 1525.4 |
| C9 | -1.061 | -0.805 | -2.215 | -588.0 | -1060.5 | -1123.1 |
| C10 | -0.818 | -0.229 | -3.379 | 247.0 | 648.0 | -486.0 |
| C11 | -0.176 | 1.098 | -3.174 | -226.5 | -437.3 | -159.1 |
| C12 | 0.046 | 1.486 | -1.902 | 472.4 | 722.4 | -345.7 |
| H13 | 0.353 | -2.723 | 5.139 | 94.2 | 182.2 | -197.5 |
| H14 | 1.687 | -1.344 | 1.344 | 36.8 | -40.6 | 27.8 |
| H15 | 2.368 | 0.010 | 2.283 | -8.9 | -107.4 | 76.3 |
| H16 | -1.703 | 1.067 | 2.327 | 359.4 | -94.1 | -158.0 |
| H17 | 0.490 | 2.196 | 0.570 | -11.6 | -99.4 | -10.7 |
| H18 | -1.203 | -1.213 | -0.148 | 75.2 | 237.7 | -240.1 |
| H19 | -1.628 | -1.867 | -2.430 | 107.7 | 215.1 | 82.6 |
| H20 | -1.132 | -0.479 | -4.475 | 66.3 | -14.3 | 246.9 |
| H21 | 0.196 | 1.742 | -3.893 | 12.4 | 78.6 | -175.9 |
| H22 | 0.707 | 2.463 | -1.806 | -153.1 | -143.2 | -8.5 |

## C#CCCCN=O

Energy above the relaxed shape: 20.1 kJ/mol

| atom | x (Å) | y (Å) | z (Å) | Fx (kJ/mol/Å) | Fy (kJ/mol/Å) | Fz (kJ/mol/Å) |
| --- | --- | --- | --- | --- | --- | --- |
| C1 | 1.047 | -0.651 | 2.493 | 7.0 | 33.3 | -89.2 |
| C2 | 1.127 | -0.059 | 1.424 | 1.0 | -107.4 | 211.0 |
| C3 | 1.191 | 0.639 | 0.162 | -139.8 | -175.2 | -115.8 |
| C4 | 0.210 | -0.005 | -0.886 | -98.7 | 41.1 | 92.0 |
| C5 | -1.262 | 0.110 | -0.408 | 95.8 | 84.4 | -18.7 |
| N6 | -2.284 | -0.442 | -1.296 | 54.9 | -75.8 | -155.5 |
| O7 | -1.818 | -0.923 | -2.334 | -68.8 | 55.1 | 122.8 |
| H8 | 0.992 | -1.219 | 3.417 | 3.7 | 49.4 | -70.5 |
| H9 | 0.932 | 1.643 | 0.289 | -32.0 | 156.5 | 21.0 |
| H10 | 2.154 | 0.584 | -0.267 | 117.2 | 0.6 | -23.2 |
| H11 | 0.264 | 0.499 | -1.838 | 33.4 | 18.0 | -26.6 |
| H12 | 0.428 | -1.055 | -1.050 | 22.3 | -7.4 | 4.1 |
| H13 | -1.571 | 1.176 | -0.279 | 20.6 | -69.5 | 8.2 |
| H14 | -1.398 | -0.400 | 0.535 | -16.6 | -3.2 | 40.3 |

## CC(=O)OC/C=C\CC#N

Energy above the relaxed shape: 382.1 kJ/mol

| atom | x (Å) | y (Å) | z (Å) | Fx (kJ/mol/Å) | Fy (kJ/mol/Å) | Fz (kJ/mol/Å) |
| --- | --- | --- | --- | --- | --- | --- |
| C1 | 0.850 | -3.110 | -0.814 | 454.3 | 833.5 | -458.8 |
| C2 | 0.569 | -1.725 | -0.159 | 756.6 | -463.0 | -551.1 |
| O3 | -0.315 | -1.590 | 0.491 | -847.4 | 231.1 | 612.5 |
| O4 | 1.559 | -0.853 | -0.375 | 114.5 | -127.0 | -55.6 |
| C5 | 1.387 | 0.359 | 0.218 | -397.6 | 113.8 | 295.8 |
| C6 | 0.514 | 1.184 | -0.630 | 1102.4 | -138.5 | -418.3 |
| C7 | -0.608 | 1.554 | -0.461 | -1458.2 | 646.3 | 142.3 |
| C8 | -1.677 | 1.331 | 0.791 | 300.6 | -331.3 | -130.9 |
| C9 | -2.067 | 2.549 | 1.408 | 144.6 | -470.2 | -249.1 |
| N10 | -2.279 | 3.489 | 1.952 | -142.2 | 550.7 | 300.4 |
| H11 | 0.877 | -2.893 | -1.930 | -20.1 | -79.0 | 125.9 |
| H12 | 1.765 | -3.475 | -0.539 | 260.1 | -43.1 | 50.8 |
| H13 | 0.249 | -3.735 | -0.518 | -667.1 | -585.9 | 244.2 |
| H14 | 2.284 | 0.811 | 0.442 | 207.6 | 77.4 | 5.0 |
| H15 | 0.781 | 0.367 | 1.242 | 153.3 | -84.2 | -163.3 |
| H16 | 1.068 | 1.558 | -1.592 | -108.1 | -69.7 | 157.0 |
| H17 | -1.243 | 2.410 | -1.177 | 223.1 | -260.4 | 144.8 |
| H18 | -1.057 | 0.627 | 1.479 | -148.9 | 133.5 | -56.7 |
| H19 | -2.549 | 0.717 | 0.458 | 72.4 | 66.0 | 5.1 |

## CC(C)[C@@H]1NC(=O)[C@H]1Oc1ccccc1

Energy above the relaxed shape: 1130.8 kJ/mol

| atom | x (Å) | y (Å) | z (Å) | Fx (kJ/mol/Å) | Fy (kJ/mol/Å) | Fz (kJ/mol/Å) |
| --- | --- | --- | --- | --- | --- | --- |
| C1 | -1.329 | -3.233 | -2.033 | -547.3 | -513.6 | -8.5 |
| C2 | -0.710 | -2.408 | -1.096 | 406.1 | 187.4 | 430.1 |
| C3 | -1.253 | -2.651 | 0.296 | -202.9 | 78.6 | 337.0 |
| C4 | -0.754 | -0.896 | -1.463 | 505.8 | -383.8 | 60.6 |
| N5 | 0.006 | -0.661 | -2.707 | 221.8 | 616.0 | 1941.6 |
| C6 | 0.769 | 0.402 | -1.991 | 329.9 | 27.6 | -396.9 |
| O7 | 1.604 | 1.191 | -2.537 | -292.9 | -224.1 | 231.0 |
| C8 | 0.309 | 0.066 | -0.501 | 119.9 | -586.3 | -618.1 |
| O9 | -0.379 | 0.889 | 0.115 | -427.4 | 723.5 | 595.5 |
| C10 | 0.204 | 1.898 | 1.110 | 774.1 | -639.2 | -983.2 |
| C11 | -0.422 | 2.473 | 2.049 | -1978.8 | -1595.7 | -1305.0 |
| C12 | 0.146 | 3.147 | 2.706 | 1242.7 | 1969.5 | 2245.1 |
| C13 | 1.524 | 3.351 | 2.740 | -49.2 | 225.0 | 206.8 |
| C14 | 2.230 | 2.757 | 1.769 | 824.9 | 388.6 | 189.5 |
| C15 | 1.719 | 2.038 | 0.840 | -589.6 | -388.8 | -410.8 |
| H16 | -2.517 | -3.036 | -2.152 | 258.1 | -16.1 | 19.6 |
| H17 | -0.873 | -3.165 | -2.917 | 132.4 | 44.2 | -371.4 |
| H18 | -1.308 | -4.446 | -1.849 | 12.4 | 285.0 | 13.9 |
| H19 | 0.468 | -2.673 | -0.972 | -232.5 | 56.7 | -73.5 |
| H20 | -1.179 | -3.754 | 0.736 | -30.0 | 220.5 | -131.0 |
| H21 | -0.884 | -1.966 | 1.177 | 19.1 | -113.2 | -179.5 |
| H22 | -2.358 | -2.245 | 0.335 | 148.4 | -137.7 | -25.7 |
| H23 | -1.646 | -0.490 | -1.485 | -443.6 | 186.8 | 19.6 |
| H24 | 0.015 | -0.785 | -3.517 | -53.7 | -248.7 | -1521.5 |
| H25 | 0.939 | -0.599 | 0.122 | 28.1 | 29.2 | -68.7 |
| H26 | -1.534 | 2.097 | 2.107 | 179.8 | 117.1 | 15.2 |
| H27 | -0.407 | 3.743 | 3.764 | 131.0 | -164.8 | -317.8 |
| H28 | 2.021 | 4.072 | 3.460 | -88.2 | -114.0 | -92.7 |
| H29 | 3.439 | 3.119 | 1.739 | -314.1 | -135.7 | -2.0 |
| H30 | 2.192 | 1.560 | -0.113 | -84.8 | 106.3 | 201.0 |